**Computed geometry (gas phase, Å, at the energy minimum)**

**CC(=O)C/C(=C/Oc1ccccc1)C1CC1, C14H16O2**

Rotational constants (GHz): 0.983, 0.281, 0.240

32
C14H16O2
O -0.68 4.18 -2.00
C 0.06 1.81 2.48
C -1.07 0.09 0.05
H -2.27 2.98 -0.52
C 0.02 -2.93 1.59
H 0.98 2.76 -3.26
C 0.48 -4.20 1.26
C -0.91 1.41 0.07
H 1.17 -5.50 -0.31
H 0.06 2.62 3.19
H 1.53 0.67 1.28
C 0.82 -4.51 -0.05
C 0.26 -2.25 -0.71
C 0.42 2.14 -2.56
H 0.56 -4.95 2.03
C 0.71 -3.53 -1.03
C 1.24 1.67 1.57
H -2.22 1.59 -1.62
C -0.09 -1.97 0.60
H 2.04 2.39 1.65
H -1.69 -0.41 -0.68
H -0.25 -2.68 2.61
H -0.10 3.25 0.83
H 0.98 -3.76 -2.05
C -0.63 2.98 -1.87
H -0.05 1.31 -3.09
H -0.43 0.91 2.80
H 1.09 1.72 -1.82
C -1.62 2.24 -0.98
C -0.08 2.19 1.02
H 0.20 -1.49 -1.48
O -0.52 -0.73 1.01

**CC(=O)C/C(=C\Oc1ccccc1)C1CC1, C14H16O2**

Rotational constants (GHz): 0.864, 0.290, 0.227

32
C14H16O2
O -0.63 0.77 0.26
H 0.31 -2.96 -1.07
H -0.78 -1.01 -0.81
C 1.83 -1.40 -1.53
H 2.40 -2.63 0.23
H 3.13 0.28 0.10
C 2.46 1.70 -1.33
C -3.07 -0.97 2.39
H 1.74 1.26 0.65
H -1.25 -1.58 1.42
O 3.39 1.54 -2.08
H 2.35 -1.04 -2.41
C -3.95 0.08 2.64
C 2.48 -2.58 -0.85
H -4.82 -0.08 3.27
H -2.39 2.50 0.85
H 0.46 2.47 -1.42
C 2.18 0.73 -0.19
C -1.95 -0.77 1.59
C -2.59 1.54 1.29
C -1.72 0.48 1.04
H 3.40 -2.96 -1.27
H 1.65 3.35 -2.43
C 1.21 -2.76 -1.63
H 1.62 3.54 -0.67
H -4.38 2.15 2.28
C 1.48 2.84 -1.49
C -3.70 1.33 2.09
C -0.07 -0.28 -0.44
C 1.24 -0.33 -0.69
H 1.26 -3.26 -2.59
H -3.25 -1.94 2.82

**CSc1cccc(C)n1, C7H9NS**

Rotational constants (GHz): 2.447, 1.062, 0.747

18
C7H9NS
H -0.13 2.58 1.20
H -1.77 2.11 0.76
H 0.62 -1.17 2.73
H -1.04 -1.65 2.33
H 0.85 -0.01 -3.35
H -0.03 2.06 -2.27
C 0.73 -1.15 -1.54
C -0.01 -1.98 2.38
H -0.85 3.18 -0.31
N -0.11 0.01 0.39
C -0.78 2.32 0.36
S 0.55 -2.55 0.77
C 0.09 1.15 -1.70
H 1.11 -2.07 -1.96
C -0.24 1.12 -0.36
C 0.58 -0.01 -2.30
H 0.07 -2.84 3.04
C 0.36 -1.09 -0.19

**COC(=O)[C@]12CCCS[C@]1(C(=O)Oc1ccccc1)SCN[C@H]2F, C16H18FNO4S2**

Rotational constants (GHz): 0.435, 0.155, 0.144

42
C16H18FNO4S2
C -0.86 3.30 -1.45
O -0.84 -3.86 -0.24
H 0.46 -5.34 1.44
C 0.15 0.90 0.09
C -0.33 5.39 0.31
O 0.42 -3.26 1.50
H -2.53 -2.49 -0.84
C -2.66 -0.61 -0.05
C -0.68 3.07 -0.10
C -0.41 4.09 0.79
C -0.89 -1.52 -1.44
S -1.70 -0.70 1.51
H 0.63 -4.54 3.03
H -0.12 6.20 1.00
O -0.82 1.78 0.41
C 2.67 -0.59 1.17
C 0.11 -4.53 2.08
H -0.71 -2.33 -2.14
C -0.78 4.61 -1.92
H 3.43 -0.72 1.93
F -0.65 -0.33 -2.10
H -1.06 2.47 -2.11
C -0.07 -0.48 0.73
H -0.92 4.81 -2.97
C -0.51 5.65 -1.04
C 0.14 -1.65 -0.28
S 1.13 -0.44 2.11
H 3.64 -1.75 -0.33
H -3.69 -0.80 0.24
O 1.11 1.18 -0.57
C 2.68 -1.76 0.19
H -0.45 6.67 -1.41
C 1.57 -1.70 -0.86
H 1.71 -0.83 -1.49
H 1.63 -2.59 -1.49
H 2.85 0.35 0.65
H -0.27 3.86 1.84
H 2.62 -2.69 0.75
H -0.96 -4.63 2.22
N -2.27 -1.54 -1.08
C -0.17 -3.03 0.33
H -2.58 0.40 -0.42